Conformers, calculated (gas phase, atoms numbered as in the SMILES, hydrogens last, from a machine-learned potential, ±0.004 eV)

C#Cc1ocnc1CN[C@@H]1CNC[C@H](O)[C@H]1C(C)=O:

conformer: shape | energy above the lowest (eV)
- 1: N6-C7-C8-N9 58°; C7-C8-N9-C10 52°; C8-N9-C10-C11 -172°; C13-C14-O15-H32 -74°; C14-C16-C17-C18 -179°; N9 on C10 axial; O15 on C14 axial; C17 on C16 axial; hydrogen bond O15-H···N9 1.99 Å | 0.000
- 2: N6-C7-C8-N9 -60°; C7-C8-N9-C10 176°; C8-N9-C10-C11 -68°; C13-C14-O15-H32 -155°; C14-C16-C17-C18 101°; N9 on C10 equatorial; O15 on C14 equatorial; C17 on C16 equatorial; hydrogen bond O15-H···O19 2.02 Å | 0.084
- 3: N6-C7-C8-N9 -56°; C7-C8-N9-C10 173°; C8-N9-C10-C11 -75°; C13-C14-O15-H32 158°; C14-C16-C17-C18 -137°; N9 on C10 equatorial; O15 on C14 equatorial; C17 on C16 equatorial | 0.103
- 4: N6-C7-C8-N9 -70°; C7-C8-N9-C10 -73°; C8-N9-C10-C11 -95°; C13-C14-O15-H32 73°; C14-C16-C17-C18 -124°; N9 on C10 equatorial; O15 on C14 equatorial; C17 on C16 equatorial | 0.106
- 5: N6-C7-C8-N9 -59°; C7-C8-N9-C10 178°; C8-N9-C10-C11 -139°; C13-C14-O15-H32 78°; C14-C16-C17-C18 -126°; N9 on C10 equatorial; O15 on C14 equatorial; C17 on C16 equatorial | 0.133

C#Cc1onc([C@@H](C)C[N+](=O)[O-])c1N(C)C:

- 1: N5-C6-C7-C8 -3°; C6-C7-C9-N10 169°; C7-C9-N10-O11 124°; C6-C13-N14-C15 160° | 0.000
- 2: N5-C6-C7-C8 -73°; C6-C7-C9-N10 176°; C7-C9-N10-O11 123°; C6-C13-N14-C15 159° | 0.023
- 3: N5-C6-C7-C8 -29°; C6-C7-C9-N10 66°; C7-C9-N10-O11 -101°; C6-C13-N14-C15 145° | 0.026
- 4: N5-C6-C7-C8 114°; C6-C7-C9-N10 60°; C7-C9-N10-O11 76°; C6-C13-N14-C15 -119° | 0.029

C#Cc1onc(OC(F)(F)F)c1Oc1nnco1:

- 1: N5-C6-O7-C8 3°; C6-O7-C8-F9 60°; C6-C12-O13-C14 69°; C12-O13-C14-N15 6° | 0.000
- 2: N5-C6-O7-C8 107°; C6-O7-C8-F9 -57°; C6-C12-O13-C14 -61°; C12-O13-C14-N15 -7° | 0.039
- 3: N5-C6-O7-C8 -176°; C6-O7-C8-F9 59°; C6-C12-O13-C14 104°; C12-O13-C14-N15 0° | 0.075
- 4: N5-C6-O7-C8 4°; C6-O7-C8-F9 60°; C6-C12-O13-C14 150°; C12-O13-C14-N15 133° | 0.111

C#Cc1onc(SC)c1C(=O)OC:

- 1: N5-C6-S7-C8 0°; C6-C9-C10-O11 -1°; C9-C10-O12-C13 180° | 0.000
- 2: N5-C6-S7-C8 0°; C6-C9-C10-O11 180°; C9-C10-O12-C13 -180° | 0.011

C#Cc1oncc1O:

- 1: C6-C7-O8-H11 180° | 0.000
- 2: C6-C7-O8-H11 1° | 0.095

C#Cc1onnc1[C@@](C)(CCN(O)C(F)F)[C@H](O)COC(F)(F)F:

- 1: N6-C7-C8-C9 118°; C7-C8-C10-C11 70°; C8-C10-C11-N12 -61°; C10-C11-N12-O13 -76°; C11-N12-O13-H33 142°; hydrogen bond O18-H···N6 1.99 Å | 0.000
- 2: N6-C7-C8-C9 112°; C7-C8-C10-C11 57°; C8-C10-C11-N12 -79°; C10-C11-N12-O13 -78°; C11-N12-O13-H33 116°; hydrogen bond O18-H···N6 2.10 Å | 0.010
- 3: N6-C7-C8-C9 -28°; C7-C8-C10-C11 58°; C8-C10-C11-N12 66°; C10-C11-N12-O13 68°; C11-N12-O13-H33 -98°; hydrogen bond O13-H···O18 2.00 Å | 0.023
- 4: N6-C7-C8-C9 58°; C7-C8-C10-C11 -75°; C8-C10-C11-N12 168°; C10-C11-N12-O13 70°; C11-N12-O13-H33 -136°; hydrogen bond O18-H···N6 2.06 Å | 0.051
- 5: N6-C7-C8-C9 68°; C7-C8-C10-C11 178°; C8-C10-C11-N12 173°; C10-C11-N12-O13 72°; C11-N12-O13-H33 -140°; hydrogen bond O18-H···N6 2.00 Å | 0.056